Geometry and vibrations, calculated (gas phase, Å, at the energy minimum)

**C=C[C@H](OC(=O)CSC)C(N)=O, C7H11NO3S**

23
C=C[C@H](OC(=O)CSC)C(N)=O
H 2.95 -0.19 0.00
C -1.47 1.54 -0.87
H -0.07 4.06 -0.26
H -2.08 2.37 -0.52
S -0.01 2.16 -1.74
H -0.46 -1.12 1.86
C -1.03 0.71 0.30
H -1.24 -4.28 -0.62
C -0.07 -1.37 0.88
C -1.10 -3.23 -0.45
O -0.92 1.11 1.42
H 1.55 3.71 -0.90
H 1.40 0.08 -0.74
C -0.33 -2.80 0.55
H -2.02 0.94 -1.59
O -0.70 -0.53 -0.10
C 0.65 3.27 -0.48
H -1.60 -2.54 -1.11
C 1.44 -1.13 0.95
O 2.09 -1.68 1.81
H 0.17 -3.50 1.20
N 1.96 -0.32 0.00
H 0.89 2.72 0.43

Frequencies (harmonic, cm-1): 28, 51, 66, 88, 98, 106, 146, 168, 207, 210, 278, 318, 338, 368, 375, 470, 536, 574, 587, 629, 668, 701, 735, 747, 809, 885, 918, 943, 946, 986, 994, 1023, 1029, 1037, 1097, 1147, 1162, 1250, 1285, 1307, 1314, 1366, 1368, 1395, 1450, 1458, 1475, 1489, 1628, 1696, 1770, 1799, 3050, 3088, 3092, 3145, 3152, 3159, 3164, 3193, 3257, 3566, 3713
Zero-point energy: 113.1 kcal/mol
Entropy at 298.15 K (vibrations below 60 cm^-1 counted as 60): 492.1 J/(mol K)
Rotational constants (GHz): 1.257, 0.539, 0.468

**C=C[C@H](OC/C=C\S)OC(F)(F)F, C7H9F3O2S**

22
C=C[C@H](OC/C=C\S)OC(F)(F)F
H 0.01 -1.17 2.35
F 1.81 0.59 -2.59
H -1.37 2.30 1.21
H 1.38 -1.19 1.23
H -0.04 -0.05 -1.01
H -0.01 2.45 -1.54
H -2.14 -0.25 1.59
C -1.09 2.71 0.25
S -2.95 -1.25 1.21
C -1.74 -2.20 0.39
C 0.30 -1.06 1.30
H 0.19 -2.74 -0.15
H -2.18 -2.98 -0.22
O 1.74 0.80 -0.38
C -0.29 2.04 -0.58
C 0.28 0.69 -0.28
C -0.41 -2.07 0.45
C 2.30 0.17 -1.42
H -1.48 3.68 -0.03
O -0.03 0.30 1.00
F 2.11 -1.16 -1.39
F 3.60 0.40 -1.40

Frequencies (harmonic, cm-1): 25, 40, 47, 66, 84, 137, 146, 181, 226, 251, 285, 333, 364, 420, 455, 484, 498, 564, 604, 633, 643, 674, 706, 724, 762, 884, 936, 959, 964, 969, 986, 990, 1010, 1032, 1078, 1112, 1171, 1196, 1238, 1266, 1305, 1322, 1339, 1379, 1402, 1411, 1430, 1456, 1512, 1648, 1704, 2710, 3042, 3064, 3116, 3166, 3177, 3189, 3196, 3261
Zero-point energy: 98.6 kcal/mol
Entropy at 298.15 K (vibrations below 60 cm^-1 counted as 60): 494.4 J/(mol K)
Rotational constants (GHz): 1.110, 0.417, 0.345

**CC(C)(C)c1nc(C(=O)O)co1, C8H11NO3**

23
CC(C)(C)c1nc(C(=O)O)co1
C 2.00 1.23 0.01
C -0.78 -1.03 2.11
C 0.39 0.94 -1.88
C 1.04 0.26 -0.68
H 2.57 -0.71 -1.85
C -1.81 -0.55 1.37
H 2.78 1.52 -0.68
H 1.48 2.12 0.35
H -0.30 0.27 -2.39
C -3.26 -0.57 1.66
O -4.00 0.01 0.70
H 2.27 -1.49 -0.29
H -0.71 -1.53 3.05
O 0.36 -0.77 1.42
C 1.80 -0.99 -1.14
H -0.15 1.83 -1.58
N -1.31 0.01 0.20
C -0.03 -0.14 0.28
H 1.13 -1.70 -1.62
O -3.74 -1.04 2.65
H 2.47 0.76 0.88
H -3.40 0.32 0.01
H 1.17 1.23 -2.59

Frequencies (harmonic, cm-1): 29, 77, 118, 125, 199, 221, 224, 274, 278, 288, 338, 340, 424, 434, 469, 551, 614, 622, 659, 741, 760, 784, 834, 850, 955, 959, 964, 972, 994, 1056, 1057, 1136, 1153, 1183, 1250, 1265, 1279, 1312, 1360, 1399, 1402, 1409, 1434, 1485, 1493, 1495, 1508, 1511, 1525, 1618, 1642, 1840, 3038, 3039, 3046, 3117, 3119, 3125, 3126, 3128, 3132, 3310, 3708
Zero-point energy: 116.9 kcal/mol
Entropy at 298.15 K (vibrations below 60 cm^-1 counted as 60): 444.0 J/(mol K)
Rotational constants (GHz): 2.141, 0.535, 0.472